**Computed conformers (gas phase, atoms numbered as in the SMILES, hydrogens last, ±0.1 kcal/mol)**

CC(=O)NCC=C=Cc1ccc(C)cc1

{"conformer": "1", "shape": "C1-C2-N4-C5 -165°; C2-N4-C5-C6 80°; N4-C5-C6-C7 5°; C7-C8-C9-C10 -173°", "relative_energy_kcal_per_mol": 0.00}
{"conformer": "2", "shape": "C1-C2-N4-C5 -174°; C2-N4-C5-C6 81°; N4-C5-C6-C7 115°; C7-C8-C9-C10 178°", "relative_energy_kcal_per_mol": 1.75}
{"conformer": "3", "shape": "C1-C2-N4-C5 176°; C2-N4-C5-C6 -79°; N4-C5-C6-C7 -116°; C7-C8-C9-C10 178°", "relative_energy_kcal_per_mol": 1.79}
{"conformer": "4", "shape": "C1-C2-N4-C5 -177°; C2-N4-C5-C6 80°; N4-C5-C6-C7 117°; C7-C8-C9-C10 175°", "relative_energy_kcal_per_mol": 1.79}
{"conformer": "5", "shape": "C1-C2-N4-C5 177°; C2-N4-C5-C6 -82°; N4-C5-C6-C7 -114°; C7-C8-C9-C10 -173°", "relative_energy_kcal_per_mol": 1.82}

CC(=O)NCC=C=Cc1ccccc1

{"conformer": "1", "shape": "C1-C2-N4-C5 -177°; C2-N4-C5-C6 150°; N4-C5-C6-C7 -3°; C7-C8-C9-C10 -180°", "relative_energy_kcal_per_mol": 0.00}
{"conformer": "2", "shape": "C1-C2-N4-C5 175°; C2-N4-C5-C6 -78°; N4-C5-C6-C7 -118°; C7-C8-C9-C10 -175°", "relative_energy_kcal_per_mol": 0.10}
{"conformer": "3", "shape": "C1-C2-N4-C5 -174°; C2-N4-C5-C6 79°; N4-C5-C6-C7 118°; C7-C8-C9-C10 0°", "relative_energy_kcal_per_mol": 0.13}
{"conformer": "4", "shape": "C1-C2-N4-C5 176°; C2-N4-C5-C6 -81°; N4-C5-C6-C7 -117°; C7-C8-C9-C10 180°", "relative_energy_kcal_per_mol": 0.14}

CC(=O)OC=C=CCC(F)(F)F

{"conformer": "1", "shape": "C1-C2-O4-C5 180°; C2-O4-C5-C6 179°; C6-C7-C8-C9 117°; C7-C8-C9-F10 57°", "relative_energy_kcal_per_mol": 0.00}
{"conformer": "2", "shape": "C1-C2-O4-C5 179°; C2-O4-C5-C6 178°; C6-C7-C8-C9 119°; C7-C8-C9-F10 178°", "relative_energy_kcal_per_mol": 0.00}
{"conformer": "3", "shape": "C1-C2-O4-C5 179°; C2-O4-C5-C6 179°; C6-C7-C8-C9 -120°; C7-C8-C9-F10 -58°", "relative_energy_kcal_per_mol": 0.01}
{"conformer": "4", "shape": "C1-C2-O4-C5 -179°; C2-O4-C5-C6 -179°; C6-C7-C8-C9 -1°; C7-C8-C9-F10 -61°", "relative_energy_kcal_per_mol": 1.32}